## Bond dissociation enthalpies (calculated, isolated molecules, 298.15 K, some bonds left out, ±0.6 kcal/mol)

### N#CPCc1ccc(C(F)(F)F)cc1

| bond | radicals formed | bond dissociation enthalpy (kcal/mol) |
| --- | --- | --- |
| C-F | N#CPCc1ccc([C](F)F)cc1 + fluorine atom ([F]) | 118.9 |
| C-H | N#CPCc1c[c]c(C(F)(F)F)cc1 + hydrogen atom ([H]) | 114.2 |
| C-H | N#CPCc1[c]cc(C(F)(F)F)cc1 + hydrogen atom ([H]) | 113.2 |
| C-C | N#CPCc1cc[c]cc1 + F[C](F)F | 110.7 |
| C-P | [C]#N + FC(F)(F)c1ccc(C[PH])cc1 | 103.7 |
| C-C | [CH2]PC#N + FC(F)(F)c1cc[c]cc1 | 101.3 |
| C-H | N#CP[CH]c1ccc(C(F)(F)F)cc1 + hydrogen atom ([H]) | 89.2 |
| P-H | N#C[P]Cc1ccc(C(F)(F)F)cc1 + hydrogen atom ([H]) | 78.7 |
| C-P | N#C[PH] + [CH2]c1ccc(C(F)(F)F)cc1 | 59.0 |

### CC(=O)NCSCF

| bond | radicals formed | bond dissociation enthalpy (kcal/mol) |
| --- | --- | --- |
| N-H | CC(=O)[N]CSCF + hydrogen atom ([H]) | 107.5 |
| C-F | [CH2]SCNC(C)=O + fluorine atom ([F]) | 104.8 |
| C-H | [CH2]C(=O)NCSCF + hydrogen atom ([H]) | 98.3 |
| C-N | acetyl radical (C[C]=O) + [NH]CSCF | 96.2 |
| C-N | CC([NH])=O + [CH2]SCF | 90.1 |
| C-H | CC(=O)N[CH]SCF + hydrogen atom ([H]) | 90.0 |
| C-C | methyl radical ([CH3]) + O=[C]NCSCF | 89.2 |
| C-S | CC(=O)NC[S] + [CH2]F | 76.4 |
| C-S | [CH2]NC(C)=O + FC[S] | 68.1 |

### Sc1ccnc(Cc2ccccc2)n1

| bond | radicals formed | bond dissociation enthalpy (kcal/mol) |
| --- | --- | --- |
| C-H | Sc1[c]cnc(Cc2ccccc2)n1 + hydrogen atom ([H]) | 115.0 |
| C-H | Sc1ccnc(Cc2[c]cccc2)n1 + hydrogen atom ([H]) | 113.0 |
| C-H | Sc1ccnc(Cc2cc[c]cc2)n1 + hydrogen atom ([H]) | 112.8 |
| C-H | Sc1ccnc(Cc2c[c]ccc2)n1 + hydrogen atom ([H]) | 112.5 |
| C-H | Sc1c[c]nc(Cc2ccccc2)n1 + hydrogen atom ([H]) | 107.0 |
| C-C | [CH2]c1nccc(S)n1 + phenyl radical ([c]1ccccc1) | 93.4 |
| C-C | Sc1ccn[c]n1 + benzyl radical ([CH2]c1ccccc1) | 90.2 |
| S-H | [S]c1ccnc(Cc2ccccc2)n1 + hydrogen atom ([H]) | 89.1 |
| C-S | sulfanyl radical ([SH]) + [c]1ccnc(Cc2ccccc2)n1 | 85.1 |
| C-H | Sc1ccnc([CH]c2ccccc2)n1 + hydrogen atom ([H]) | 82.7 |

### CC#CC=COC

| bond | radicals formed | bond dissociation enthalpy (kcal/mol) |
| --- | --- | --- |
| C-C | [C]#CC + [CH]=COC | 138.9 |
| C-C | methyl radical ([CH3]) + [C]#CC=COC | 118.0 |
| C-H | CC#CC=[C]OC + hydrogen atom ([H]) | 111.0 |
| C-O | [CH]=CC#CC + methoxy radical (C[O]) | 102.9 |
| C-H | CC#C[C]=COC + hydrogen atom ([H]) | 101.6 |
| C-H | [CH2]OC=CC#CC + hydrogen atom ([H]) | 98.5 |
| C-H | [CH2]C#CC=COC + hydrogen atom ([H]) | 87.2 |
| C-O | CC#CC=C[O] + methyl radical ([CH3]) | 55.6 |

### C=NCc1ccc(OC)cc1

| bond | radicals formed | bond dissociation enthalpy (kcal/mol) |
| --- | --- | --- |
| C-H | C=NCc1c[c]c(OC)cc1 + hydrogen atom ([H]) | 112.4 |
| C-H | C=NCc1[c]cc(OC)cc1 + hydrogen atom ([H]) | 112.4 |
| C-O | C=NCc1cc[c]cc1 + methoxy radical (C[O]) | 101.7 |
| C-H | [CH2]Oc1ccc(CN=C)cc1 + hydrogen atom ([H]) | 97.5 |
| C-H | [CH]=NCc1ccc(OC)cc1 + hydrogen atom ([H]) | 97.2 |
| C-C | [CH2]N=C + COc1cc[c]cc1 | 90.6 |
| C-H | C=N[CH]c1ccc(OC)cc1 + hydrogen atom ([H]) | 76.3 |
| C-O | C=NCc1ccc([O])cc1 + methyl radical ([CH3]) | 63.9 |
| C-N | C=[N] + [CH2]c1ccc(OC)cc1 | 60.1 |

### Brc1ccc2cc(-c3ccccc3)oc2c1

| bond | radicals formed | bond dissociation enthalpy (kcal/mol) |
| --- | --- | --- |
| C-C | Brc1ccc2c[c]oc2c1 + phenyl radical ([c]1ccccc1) | 128.2 |
| C-H | Brc1ccc2[c]c(-c3ccccc3)oc2c1 + hydrogen atom ([H]) | 120.0 |
| C-H | Brc1[c]c2oc(-c3ccccc3)cc2cc1 + hydrogen atom ([H]) | 116.2 |
| C-H | Brc1[c]cc2cc(-c3ccccc3)oc2c1 + hydrogen atom ([H]) | 114.4 |
| C-H | Brc1ccc2cc(-c3[c]cccc3)oc2c1 + hydrogen atom ([H]) | 113.9 |
| C-H | Brc1c[c]c2cc(-c3ccccc3)oc2c1 + hydrogen atom ([H]) | 113.6 |
| C-H | Brc1ccc2cc(-c3cc[c]cc3)oc2c1 + hydrogen atom ([H]) | 113.1 |
| C-H | Brc1ccc2cc(-c3c[c]ccc3)oc2c1 + hydrogen atom ([H]) | 112.8 |
| C-Br | bromine atom ([Br]) + [c]1ccc2cc(-c3ccccc3)oc2c1 | 82.1 |